# Computed heats of reaction (isolated molecules, 298.15 K, machine-learned potential, ±4 kJ/mol)

reaction,type,reaction enthalpy (kJ/mol)
CC(=O)NC(N)Cc1ccc(C#N)cc1 + O[N+](=O)[O-] (nitric acid) ⇌ CC(=O)NC(N)Cc1ccc(C#N)c([N+](=O)[O-])c1 + O (water),nitration of the aromatic ring with nitric acid,-100.3